Bonds broken and formed, calculated (isolated molecules, 298.15 K, bond dissociation enthalpies in kcal/mol, from a machine-learned potential, ±0.5 kcal/mol)

CC(=O)C1CCC(F)C1 + O -> CC(=O)C1CCC(O)C1 + F: ΔH 0.3 kcal/mol
  broken: C-F in CC(=O)C1CCC(F)C1 113.9, O-H in O 118.6
  formed: C-O in CC(=O)C1CCC(O)C1 95.9, F-H in F 136.3